Acidities, calculated (gas phase, 298.15 K, machine-learned potential, ±0.5 kcal/mol):

C#CCCO[SiH2]c1ccc(C(F)(F)F)cc1:

ion formed: atom, deprotonation enthalpy (kcal/mol)
[C-]#CCCO[SiH2]c1ccc(C(F)(F)F)cc1: C, 369.5

C#CC[SiH2]OCC=O:

[C-]#CC[SiH2]OCC=O: C, 369.7

C#C[SiH2]OC:

[C-]#C[SiH2]OC: C, 364.8